**Geometry and vibrations (calculated, isolated molecules, Å, at the energy minimum)**

CC(C)[C@@H]1C[C@H]1/C=C\C#N, C9H13N

Harmonic vibrations (cm^-1): 32, 68, 98, 129, 169, 230, 246, 283, 301, 317, 385, 392, 455, 472, 582, 683, 746, 793, 850, 896, 915, 931, 940, 961, 984, 987, 1013, 1058, 1070, 1116, 1159, 1168, 1197, 1223, 1235, 1267, 1299, 1347, 1355, 1405, 1422, 1423, 1458, 1493, 1498, 1500, 1511, 1519, 1669, 2270, 3016, 3029, 3031, 3101, 3106, 3114, 3116, 3134, 3141, 3158, 3171, 3215, 3232
Zero-point energy: 5.399 eV
Entropy at 298.15 K (vibrations below 60 cm^-1 counted as 60): 430.3 J/(mol K)
Rotational constants (GHz): 2.387, 0.675, 0.589

23
CC(C)[C@@H]1C[C@H]1/C=C\C#N
C 0.89 1.25 1.58
C 0.90 -0.22 1.20
C 0.99 -1.11 2.43
C -0.31 -0.58 0.38
C -0.25 -1.68 -0.62
C -0.32 -0.24 -1.10
C -1.55 0.23 -1.71
C -1.64 1.17 -2.67
C -0.48 1.81 -3.20
N 0.46 2.34 -3.62
H 0.84 1.89 0.70
H 1.78 1.52 2.15
H 0.01 1.48 2.20
H 1.78 -0.41 0.57
H 1.01 -2.16 2.16
H 1.89 -0.89 3.01
H 0.13 -0.94 3.08
H -1.26 -0.44 0.89
H -1.12 -2.29 -0.78
H 0.70 -2.19 -0.75
H 0.60 0.18 -1.49
H -2.48 -0.21 -1.35
H -2.59 1.48 -3.07

CC(C)[C@@H]1C[C@@H]1/C=C/C(F)F, C9H14F2

Harmonic vibrations (cm^-1): 32, 58, 74, 97, 140, 192, 228, 231, 253, 292, 334, 362, 387, 450, 473, 524, 577, 632, 765, 845, 846, 870, 916, 932, 963, 984, 986, 995, 1041, 1061, 1076, 1086, 1134, 1160, 1168, 1197, 1205, 1217, 1252, 1271, 1314, 1334, 1354, 1370, 1379, 1404, 1421, 1432, 1454, 1494, 1498, 1501, 1511, 1519, 1726, 3028, 3028, 3031, 3096, 3100, 3105, 3114, 3116, 3135, 3137, 3146, 3170, 3180, 3230
Zero-point energy: 5.805 eV
Entropy at 298.15 K (vibrations below 60 cm^-1 counted as 60): 457.5 J/(mol K)
Rotational constants (GHz): 2.082, 0.446, 0.393

25
CC(C)[C@@H]1C[C@@H]1/C=C/C(F)F
C -1.63 0.93 -1.09
C -0.71 1.43 0.01
C -1.14 2.81 0.51
C -0.67 0.46 1.17
C 0.54 0.32 2.02
C 0.13 -0.82 1.12
C 0.95 -1.15 -0.05
C 1.10 -2.39 -0.54
C 1.95 -2.65 -1.73
F 1.21 -3.21 -2.73
F 2.93 -3.55 -1.44
H -2.65 0.82 -0.71
H -1.66 1.63 -1.92
H -1.30 -0.04 -1.47
H 0.30 1.52 -0.39
H -1.14 3.53 -0.31
H -0.48 3.17 1.29
H -2.15 2.76 0.91
H -1.63 0.36 1.68
H 0.44 0.19 3.09
H 1.42 0.88 1.72
H -0.32 -1.68 1.61
H 1.47 -0.34 -0.54
H 0.61 -3.25 -0.10
H 2.42 -1.75 -2.13

CC(C)[C@@H]1C[C@H]1/C=C\C(F)F, C9H14F2

Harmonic vibrations (cm^-1): 20, 29, 68, 93, 148, 174, 230, 239, 280, 292, 336, 376, 402, 455, 475, 534, 573, 657, 766, 798, 850, 905, 918, 931, 945, 981, 1000, 1008, 1030, 1065, 1073, 1082, 1111, 1140, 1160, 1194, 1202, 1226, 1235, 1280, 1296, 1343, 1353, 1371, 1390, 1405, 1422, 1438, 1481, 1493, 1498, 1503, 1511, 1520, 1719, 3011, 3029, 3031, 3101, 3106, 3113, 3115, 3125, 3134, 3138, 3142, 3177, 3192, 3230
Zero-point energy: 5.806 eV
Entropy at 298.15 K (vibrations below 60 cm^-1 counted as 60): 457.0 J/(mol K)
Rotational constants (GHz): 2.108, 0.452, 0.403

25
CC(C)[C@@H]1C[C@H]1/C=C\C(F)F
C -0.44 1.68 -1.59
C 0.49 0.48 -1.68
C 1.67 0.77 -2.60
C 0.97 0.07 -0.31
C 1.32 -1.36 -0.04
C 0.06 -0.76 0.56
C 0.04 -0.50 2.01
C -1.01 -0.53 2.83
C -2.40 -0.84 2.42
F -3.21 0.24 2.65
F -2.90 -1.85 3.19
H -1.30 1.47 -0.94
H 0.09 2.54 -1.17
H -0.81 1.97 -2.57
H -0.07 -0.36 -2.10
H 1.34 1.04 -3.60
H 2.26 1.60 -2.20
H 2.33 -0.10 -2.67
H 1.56 0.81 0.21
H 1.18 -2.07 -0.84
H 2.13 -1.58 0.64
H -0.87 -1.07 0.10
H 1.00 -0.24 2.44
H -0.89 -0.30 3.88
H -2.52 -1.12 1.38

CC(C)[C@@H]1C[C@@H]1/C=C\C1CC1, C11H18

Harmonic vibrations (cm^-1): 24, 62, 81, 110, 140, 209, 218, 227, 252, 286, 335, 350, 373, 468, 472, 602, 664, 736, 770, 775, 814, 835, 852, 882, 918, 927, 932, 959, 968, 982, 994, 1003, 1039, 1051, 1067, 1075, 1126, 1132, 1140, 1157, 1178, 1195, 1206, 1212, 1221, 1243, 1280, 1316, 1345, 1355, 1381, 1402, 1418, 1435, 1464, 1474, 1492, 1497, 1498, 1510, 1512, 1518, 1701, 3025, 3026, 3030, 3096, 3102, 3111, 3113, 3126, 3128, 3131, 3139, 3143, 3148, 3152, 3198, 3223, 3230, 3244
Zero-point energy: 7.143 eV
Entropy at 298.15 K (vibrations below 60 cm^-1 counted as 60): 454.9 J/(mol K)
Rotational constants (GHz): 2.299, 0.500, 0.484

29
CC(C)[C@@H]1C[C@@H]1/C=C\C1CC1
C 0.01 -3.04 -1.20
C -0.80 -1.99 -0.45
C -2.21 -2.49 -0.17
C -0.11 -1.60 0.83
C -0.42 -0.28 1.48
C 0.93 -0.50 0.85
C 1.31 0.20 -0.41
C 1.21 1.52 -0.63
C 0.75 2.53 0.33
C -0.14 3.65 -0.17
C 1.28 3.94 0.20
H 0.10 -3.94 -0.60
H -0.48 -3.31 -2.14
H 1.01 -2.68 -1.43
H -0.88 -1.09 -1.08
H -2.73 -2.75 -1.09
H -2.80 -1.74 0.35
H -2.18 -3.39 0.46
H 0.08 -2.43 1.50
H -1.10 0.37 0.95
H -0.49 -0.23 2.56
H 1.75 -0.67 1.54
H 1.71 -0.42 -1.21
H 1.52 1.90 -1.60
H 0.55 2.18 1.34
H -0.39 3.64 -1.22
H -0.92 4.00 0.48
H 1.47 4.48 1.11
H 1.99 4.12 -0.59

CC(C)[C@@H]1C[C@H]1/C=C\C1CC1, C11H18

Harmonic vibrations (cm^-1): 24, 48, 66, 95, 143, 178, 229, 240, 272, 280, 320, 338, 374, 448, 470, 557, 611, 749, 773, 793, 826, 832, 878, 910, 918, 919, 930, 947, 968, 981, 983, 1011, 1044, 1051, 1066, 1074, 1108, 1121, 1128, 1159, 1195, 1204, 1208, 1226, 1233, 1239, 1288, 1298, 1337, 1352, 1368, 1403, 1419, 1433, 1474, 1475, 1493, 1497, 1501, 1510, 1513, 1520, 1712, 3008, 3026, 3028, 3098, 3103, 3110, 3112, 3128, 3130, 3135, 3144, 3148, 3151, 3167, 3189, 3226, 3230, 3244
Zero-point energy: 7.137 eV
Entropy at 298.15 K (vibrations below 60 cm^-1 counted as 60): 460.2 J/(mol K)
Rotational constants (GHz): 2.331, 0.448, 0.405

29
CC(C)[C@@H]1C[C@H]1/C=C\C1CC1
C 2.08 -1.78 -0.66
C 1.45 -0.98 -1.78
C 1.67 -1.65 -3.13
C -0.03 -0.78 -1.52
C -0.74 0.41 -2.08
C -0.47 0.32 -0.59
C -1.61 0.08 0.32
C -1.76 0.56 1.55
C -0.82 1.45 2.27
C -1.39 2.48 3.21
C -0.68 1.29 3.77
H 1.92 -1.31 0.31
H 3.16 -1.89 -0.81
H 1.65 -2.79 -0.62
H 1.91 0.01 -1.81
H 1.23 -1.06 -3.94
H 2.74 -1.77 -3.34
H 1.21 -2.64 -3.15
H -0.61 -1.70 -1.47
H -1.76 0.30 -2.41
H -0.15 1.13 -2.64
H 0.32 0.95 -0.22
H -2.39 -0.56 -0.08
H -2.65 0.29 2.10
H 0.07 1.73 1.74
H -2.47 2.52 3.30
H -0.90 3.44 3.26
H 0.30 1.43 4.20
H -1.28 0.52 4.24

CC(C)[C@@H]1C[C@H]1/C=C/Cl, C8H13Cl

Harmonic vibrations (cm^-1): 51, 78, 89, 148, 194, 230, 237, 269, 291, 341, 387, 449, 466, 560, 776, 796, 836, 863, 908, 929, 936, 949, 958, 980, 1011, 1064, 1080, 1114, 1139, 1159, 1196, 1226, 1238, 1259, 1300, 1319, 1352, 1380, 1404, 1420, 1446, 1493, 1498, 1502, 1511, 1520, 1677, 3010, 3028, 3031, 3100, 3105, 3110, 3114, 3134, 3139, 3144, 3165, 3221, 3233
Zero-point energy: 5.180 eV
Entropy at 298.15 K (vibrations below 60 cm^-1 counted as 60): 424.6 J/(mol K)
Rotational constants (GHz): 3.651, 0.481, 0.455

22
CC(C)[C@@H]1C[C@H]1/C=C/Cl
C 1.62 -1.50 1.42
C 0.42 -0.57 1.29
C -0.85 -1.22 1.82
C 0.24 -0.15 -0.15
C 1.03 1.00 -0.71
C -0.45 1.15 -0.48
C -1.42 1.21 -1.60
C -1.09 1.55 -2.84
Cl -2.24 1.57 -4.13
H 1.46 -2.42 0.86
H 2.53 -1.03 1.05
H 1.79 -1.78 2.46
H 0.62 0.34 1.87
H -1.08 -2.12 1.25
H -0.73 -1.52 2.86
H -1.70 -0.55 1.75
H 0.04 -0.96 -0.84
H 1.38 0.93 -1.72
H 1.69 1.52 -0.03
H -0.73 1.74 0.39
H -2.45 0.95 -1.38
H -0.09 1.84 -3.14